Computed tautomers (gas phase, 298.15 K, ±1.4 to 4 kJ/mol)

tautomer A: tautomer B | ΔH (A to B) (kJ/mol) | ΔG (A to B) (kJ/mol)
- [N-]=[N+]=CC(=O)CCC(=O)O: [N-]=[N+]=CC(O)=CCC(=O)O | 59.8 | 62.3
- [N-]=[N+]=CC(=O)CCC(=O)O: [N-]=[N+]=CC(=O)CC=C(O)O | 103.2 | 107.4
- [N-]=[N+]=CC(=O)CCC(=O)O: [N-]=[NH+]C=C(O)C=CC(=O)O | 185.7 | 190.3
- [N-]=[N+]=CC(=O)CCC(=O)O: [N-]=[NH+]CC(=O)C=CC(=O)O | 180.4 | 177.2
- CS(=O)C=C=CCC(N)=O: CS(=O)C=C=CCC(=N)O | 55.9 | 57.6
- CS(=O)C=C=CCC(N)=O: CS(=O)C=C=CC=C(N)O | 67.5 | 70.9
- CCC1CSC(NC(=O)c2ccc(CCO)cn2)CC(C(C)C)C1: CCC1CSC(NC(O)=c2ccc(=CCO)cn2)CC(C(C)C)C1 | 161.7 | 162.1
- CCC1CSC(NC(=O)c2ccc(CCO)cn2)CC(C(C)C)C1: CCC1CSC(NC(=O)C2C=CC(=CCO)C=N2)CC(C(C)C)C1 | 126.8 | 127.6
- CCC1CSC(NC(=O)c2ccc(CCO)cn2)CC(C(C)C)C1: CCC1CSC(N=C(O)c2ccc(CCO)cn2)CC(C(C)C)C1 | 65.2 | 66.0
- CCC1CSC(NC(=O)c2ccc(CCO)cn2)CC(C(C)C)C1: CCC1CSC(N=C(O)C2C=CC(=CCO)C=N2)CC(C(C)C)C1 | 197.8 | 198.4
- C#CCNC(=O)NCC#C: C#CCN=C(O)NCC#C | 60.5 | 60.2
- CC(=O)NC1CO1 (acetamidooxirane): C=C(O)NC1CO1 | 94.8 | 99.6
- CC(=O)NC1CO1 (acetamidooxirane): CC(O)=NC1CO1 | 31.9 | 37.8
- CC(=O)Oc1ccc(F)cc1: C=C(O)Oc1ccc(F)cc1 | 101.5 | 103.8